**Bonds broken and formed, computed (isolated molecules, 298.15 K, bond dissociation enthalpies in kJ/mol, from a machine-learned potential, ±2 kJ/mol)**

C#CCCN(C)C(=O)C[N+](=O)[O-] + hydrogen, [H][H] → O=[NH+][O-] + C#CCCN(C)C(C)=O; broken N-C in C#CCCN(C)C(=O)C[N+](=O)[O-] 225.7, H-H in hydrogen, [H][H] 435.4; formed N-H in O=[NH+][O-] 294.5, C-H in C#CCCN(C)C(C)=O 412.9; ΔH 661.1 - 707.4 = -46.3 kJ/mol

C#CCC=COC(C)=O + hydrogen bromide, Br → C#CCC=CBr + acetic acid, CC(=O)O; broken C-O in C#CCC=COC(C)=O 420.8, Br-H in hydrogen bromide, Br 364.7; formed C-Br in C#CCC=CBr 338.9, O-H in acetic acid, CC(=O)O 457.3; ΔH 785.5 - 796.2 = -10.7 kJ/mol